Tautomers, calculated (isolated molecules, 298.15 K, from a machine-learned potential, ±1.5 kJ/mol)

| tautomer A | tautomer B | ΔH (A to B) (kJ/mol) | ΔG (A to B) (kJ/mol) |
| --- | --- | --- | --- |
| NC(=O)CC1CCC1 | N=C(O)CC1CCC1 | 47.0 | 49.5 |
| NC(=O)CC1CCC1 | NC(O)=CC1CCC1 | 97.1 | 97.9 |
| Oc1ccno1 | O=c1cc[nH]o1 | 2.2 | 2.8 |
| Oc1ccno1 | O=C1CC=NO1 | -18.1 | -18.5 |
| CC(=O)CC=CC#N | C=C(O)C=CCC#N | 41.2 | 44.6 |
| CC(=O)CC=CC#N | CC(=O)C=CCC#N | 2.1 | 2.6 |
| CC(=O)CC=CC#N | CC(O)=CC=CC#N | 18.4 | 20.8 |
| CC(=O)CC=CC#N | C=C(O)CC=CC#N | 48.7 | 51.6 |
| FC(F)c1nnc[nH]1 | FC(F)c1nc[nH]n1 | -16.6 | -16.0 |
| FC(F)c1nnc[nH]1 | FC(F)c1ncn[nH]1 | -19.6 | -19.3 |
| CSCSCC=O | CSCSC=CO | 16.9 | 17.2 |
| CC(=O)NCN=C=N | CC(O)=NCN=C=N | 52.3 | 54.9 |
| CC(=O)NCN=C=N | C=C(O)NCN=C=N | 97.6 | 101.1 |